**Geometry, calculated (isolated molecules, Å, at the energy minimum)**

C#CC[C@H](C=O)CCF, C7H9FO:

Rotational constants (GHz): 1.800, 1.256, 0.911

18
C#CC[C@H](C=O)CCF C7H9FO
C -0.7185 -1.5771 -1.1434
C -0.3870 2.0315 0.1790
H -1.5800 -2.2348 -1.2400
H 0.8085 -0.9383 3.6042
H 0.0583 -2.0928 -0.5792
H -1.9619 0.1596 -1.0230
H 1.7512 -0.5525 -0.5091
C 0.9683 -0.6089 2.6077
O -1.4998 2.2643 0.5787
H 0.4196 2.7804 0.2964
C 1.3420 0.2455 0.1097
H -1.4154 -0.4614 0.5201
C 1.1643 -0.2312 1.4802
C -1.1023 -0.2655 -0.5071
C 0.0280 0.7528 -0.5089
F -0.2174 -1.3543 -2.4257
H 0.2640 1.0311 -1.5416
H 2.0782 1.0518 0.1020

C#CC[C@H](C=O)CSC, C7H10OS:

Rotational constants (GHz): 1.362, 1.265, 0.767

19
C#CC[C@H](C=O)CSC C7H10OS
H 1.2179 -0.9383 1.5679
C 1.8204 -1.4397 0.8159
C -0.1590 1.4697 1.2683
S 0.8865 -1.7899 -0.6869
C -0.9000 0.3774 -0.8275
C 0.6330 2.2582 1.7210
H -1.0426 1.3608 -1.2947
H -0.9690 -0.4679 1.1410
H -1.7858 -0.8324 -2.4629
H 1.2543 0.5676 -0.8859
C -1.9684 -0.5140 -1.4192
C 0.4852 -0.1140 -1.2468
H 2.6942 -0.8352 0.5838
H 2.1474 -2.4027 1.2012
O -2.9679 -0.8557 -0.8395
H -2.1184 0.8195 0.8837
H 1.3166 2.9564 2.1356
H 0.5488 -0.1335 -2.3351
C -1.0933 0.5138 0.6801

C#CC[C@H](C=O)Cc1ccccc1, C12H12O:

Rotational constants (GHz): 1.079, 0.645, 0.471

25
C#CC[C@H](C=O)Cc1ccccc1 C12H12O
H 2.8765 -2.6436 0.5955
C 2.2267 -1.2305 2.0756
H 1.7785 -1.4767 -1.2719
H 0.1386 1.8412 -0.9560
C 2.3187 -1.7373 0.7842
C -2.0882 0.2441 -0.2648
H -3.0341 -0.2239 -0.5349
H -1.5737 0.7963 -2.2794
H 0.8507 0.7090 -2.0940
H 0.3242 1.5021 1.4327
H 2.7132 -1.7403 2.8948
C -2.4914 2.7489 0.5544
C -1.1445 0.2007 -1.4646
C 0.9677 0.0929 -0.0490
O -1.6394 -2.1540 -1.5915
H 1.4374 0.3415 3.3061
H -1.6700 -0.3512 0.5480
H -0.3289 -1.3113 -2.8579
C 0.2543 0.7816 -1.1818
H -2.6541 3.7462 0.8794
C 1.6938 -1.0783 -0.2684
C 0.8857 0.5947 1.2503
C -1.0288 -1.2013 -2.0074
C 1.5104 -0.0611 2.3057
C -2.3233 1.6104 0.1950

C#CC[C@H](C=O)c1ccc(C#N)cc1, C12H9NO:

Rotational constants (GHz): 1.205, 0.408, 0.341

23
C#CC[C@H](C=O)c1ccc(C#N)cc1 C12H9NO
C 0.6957 0.1660 -2.6611
C 0.5690 -1.2135 0.5796
H -1.3463 0.2506 -3.1475
C 1.1517 0.2021 2.4350
C -2.6085 -0.2947 -0.8306
H -1.1982 1.6764 0.4967
H -0.8219 1.4596 -2.0015
C 1.3148 -0.9895 1.7281
C -0.3397 -0.2607 0.1245
C -1.1384 -0.4896 -1.1373
C -0.4950 0.9283 0.8402
C -0.6940 0.4163 -2.2906
H 0.1229 2.0841 2.5425
N 2.5359 0.6208 4.5869
H -3.0176 -0.9700 -0.0590
C 0.2443 1.1648 1.9890
H 0.7019 -2.1323 0.0252
O -3.3030 0.5389 -1.3564
H 2.8562 -0.2612 -3.1966
H -1.0120 -1.5362 -1.4304
C 1.9175 0.4362 3.6253
C 1.8439 -0.0690 -2.9410
H 2.0209 -1.7276 2.0792